Computed enthalpies of homolysis of O=P(O)(O)C1CCCO1 (isolated molecules, 298.15 K, ±2 kJ/mol):

bond	radicals formed	enthalpy of homolysis (kJ/mol)
O-P	O=[P](O)C1CCCO1 + hydroxyl radical, [OH]	506
O-H	[O]P(=O)(O)C1CCCO1 + hydrogen atom, [H]	486
C-H	O=P(O)(O)C1C[CH]CO1 + hydrogen atom, [H]	415
C-H	O=P(O)(O)C1[CH]CCO1 + hydrogen atom, [H]	412
C-H	O=P(O)(O)C1CC[CH]O1 + hydrogen atom, [H]	399
C-H	O=P(O)(O)[C]1CCCO1 + hydrogen atom, [H]	380
C-P	O=[P](O)O + [CH]1CCCO1	352